# Reaction thermochemistry, calculated (isolated molecules, 298.15 K, machine-learned potential, ±0.8 kcal/mol)

reaction	type	ΔH (kcal/mol)	ΔG (kcal/mol)	log10 K
FC(F)(F)CC=CCCc1ccccc1 + hydrogen ([H][H]) ⇌ FC(F)(F)CCCCCc1ccccc1	hydrogenation of the C=C bond	-28.4	-19.8	14.5